Enthalpies of isomers of C12H18BN3O4S, calculated (isolated molecules, 298.15 K, from a machine-learned potential, ±1.3 kJ/mol)

| isomer | enthalpy above the lowest of these (kJ/mol) |
| --- | --- |
| O=C(N[C@H]1Cc2cnoc2C1)S[C@@H]1CCCN[C@@H]1B(O)O | 2 |
| O=C(N[C@H]1Cc2cnoc2C1)S[C@H]1CCCN[C@H]1B(O)O | 5 |
| O=C(N[C@H]1Cc2cnoc2C1)S[C@@H]1CCCN[C@H]1B(O)O | 10 |
| O=C(N[C@H]1Cc2cnoc2C1)S[C@H]1CCCN[C@@H]1B(O)O | 0 |